**Enthalpies of isomers (calculated, isolated molecules, 298.15 K)**

**C15H20 (±1 kJ/mol)**

{"isomer": "c1ccc([C@@H]2CC[C@@H](C3CCC3)C2)cc1", "delta_h_relative_to_the_lowest_isomer_listed_kj_per_mol": 0.0}
{"isomer": "c1ccc([C@@H]2CC[C@H](C3CCC3)C2)cc1", "delta_h_relative_to_the_lowest_isomer_listed_kj_per_mol": 0.1}

**C17H19NOS2 (±1.3 kJ/mol)**

{"isomer": "C(#Cc1cccc2c1SCC2)ON[C@@H]1C[C@H]2CCC[C@H]2S1", "delta_h_relative_to_the_lowest_isomer_listed_kj_per_mol": 0.0}
{"isomer": "C(#Cc1cccc2c1SCC2)ON[C@@H]1C[C@@H]2CCC[C@@H]2S1", "delta_h_relative_to_the_lowest_isomer_listed_kj_per_mol": 15.5}
{"isomer": "C(#Cc1cccc2c1SCC2)ON[C@@H]1C[C@H]2CCC[C@@H]2S1", "delta_h_relative_to_the_lowest_isomer_listed_kj_per_mol": 33.8}
{"isomer": "C(#Cc1cccc2c1SCC2)ON[C@@H]1C[C@@H]2CCC[C@H]2S1", "delta_h_relative_to_the_lowest_isomer_listed_kj_per_mol": 45.7}

**C8H14N2 (±0.8 kJ/mol)**

{"isomer": "C1C[C@@H]2[C@@H](N1)N[C@@H]1CC[C@H]21", "delta_h_relative_to_the_lowest_isomer_listed_kj_per_mol": 0.0}
{"isomer": "C1C[C@@H]2[C@@H](N1)N[C@H]1CC[C@@H]21", "delta_h_relative_to_the_lowest_isomer_listed_kj_per_mol": 4.3}
{"isomer": "C1C[C@@H]2[C@H](N1)N[C@@H]1CC[C@@H]21", "delta_h_relative_to_the_lowest_isomer_listed_kj_per_mol": 40.8}
{"isomer": "C1C[C@@H]2[C@@H](N1)N[C@H]1CC[C@H]21", "delta_h_relative_to_the_lowest_isomer_listed_kj_per_mol": 149.2}

**C14H17F2N3O3 (±4 kJ/mol)**

{"isomer": "C[C@@H]1CC[C@](NC(=O)c2cc(N)nc(C(F)F)c2)(C(=O)O)C1", "delta_h_relative_to_the_lowest_isomer_listed_kj_per_mol": 0.0}
{"isomer": "CO[C@@H]1N[C@@H]2CCC[C@@H]([N+](=O)[O-])[C@@H]2c2c(C(F)F)ccnc21", "delta_h_relative_to_the_lowest_isomer_listed_kj_per_mol": 420.2}

**C8H12F3NO2S (±1 kJ/mol)**

{"isomer": "C[C@@H]1CO[C@@H]2CS[C@H](C(F)(F)F)O[C@]12N", "delta_h_relative_to_the_lowest_isomer_listed_kj_per_mol": 0.0}
{"isomer": "C[C@@H]1CO[C@H]2CS[C@@H](C(F)(F)F)O[C@@]12N", "delta_h_relative_to_the_lowest_isomer_listed_kj_per_mol": 4.9}
{"isomer": "C[C@@H]1CO[C@@H]2CS[C@@H](C(F)(F)F)O[C@]12N", "delta_h_relative_to_the_lowest_isomer_listed_kj_per_mol": 11.5}
{"isomer": "C[C@@H]1CO[C@@H]2CS[C@H](C(F)(F)F)O[C@@]12N", "delta_h_relative_to_the_lowest_isomer_listed_kj_per_mol": 31.4}

**C9H10O2 (±0.9 kJ/mol)**

{"isomer": "O=C[C@@H]1CC[C@H]1c1ccco1", "delta_h_relative_to_the_lowest_isomer_listed_kj_per_mol": 0.0}
{"isomer": "O=C[C@@H]1CC[C@@H]1c1ccco1", "delta_h_relative_to_the_lowest_isomer_listed_kj_per_mol": 3.5}

**C10H18O4 (±1 kJ/mol)**

{"isomer": "O=C(O)[C@@H]1CCCCC[C@H](CCO)O1", "delta_h_relative_to_the_lowest_isomer_listed_kj_per_mol": 0.0}
{"isomer": "O=C(O)[C@@H]1CCCCC[C@@H](CCO)O1", "delta_h_relative_to_the_lowest_isomer_listed_kj_per_mol": 6.4}

**C13H12N2O2 (±1.1 kJ/mol)**

{"isomer": "N#CC[C@@H]1C(=O)NC(=O)[C@H]1Cc1ccccc1", "delta_h_relative_to_the_lowest_isomer_listed_kj_per_mol": 0.0}
{"isomer": "N#CC[C@@H]1C(=O)NC(=O)[C@@H]1Cc1ccccc1", "delta_h_relative_to_the_lowest_isomer_listed_kj_per_mol": 14.8}